Acidities of CCC=CC(=O)O (computed, gas phase, 298.15 K, from a machine-learned potential, ±1.8 kJ/mol):

ion formed: atom, deprotonation enthalpy (kJ/mol)
CCC=CC(=O)[O-]: O, 1447